# Computed effects of one substituent (gas phase, 298.15 K, ±2 kJ/mol)

## Bond dissociation enthalpy

substituent	molecule	product	bond dissociation enthalpy (kJ/mol)
aminomethyl	CN(C)C(=O)CCN	[CH2]N(C)C(=O)CCN + [H]	385
carboxymethyl	CN(C)C(=O)CCC(=O)O	[CH2]N(C)C(=O)CCC(=O)O + [H]	385
amino	CN(C)C(=O)CN	[CH2]N(C)C(=O)CN + [H]	385
trimethylsilyl	CN(C)C(=O)C[Si](C)(C)C	[CH2]N(C)C(=O)C[Si](C)(C)C + [H]	385
isopropenyl	C=C(C)CC(=O)N(C)C	[CH2]N(C)C(=O)CC(=C)C + [H]	386
2-oxopropyl	CC(=O)CCC(=O)N(C)C	[CH2]N(C)C(=O)CCC(C)=O + [H]	386
acetoxy	CC(=O)OCC(=O)N(C)C	[CH2]N(C)C(=O)COC(C)=O + [H]	387
4-aminophenyl	CN(C)C(=O)Cc1ccc(N)cc1	[CH2]N(C)C(=O)Cc1ccc(N)cc1 + [H]	387
dimethylamino	CN(C)CC(=O)N(C)C	[CH2]N(C)C(=O)CN(C)C + [H]	387
mercapto	CN(C)C(=O)CS	[CH2]N(C)C(=O)CS + [H]	387
carbamoyl	CN(C)C(=O)CC(N)=O	[CH2]N(C)C(=O)CC(N)=O + [H]	388
chloro	CN(C)C(=O)CCl	[CH2]N(C)C(=O)CCl + [H]	389
trifluoromethyl	CN(C)C(=O)CC(F)(F)F	[CH2]N(C)C(=O)CC(F)(F)F + [H]	389
methylsulfinyl	CN(C)C(=O)CS(C)=O	[CH2]N(C)C(=O)CS(C)=O + [H]	389
methylthio	CSCC(=O)N(C)C	[CH2]N(C)C(=O)CSC + [H]	389
cyclobutyl	CN(C)C(=O)CC1CCC1	[CH2]N(C)C(=O)CC1CCC1 + [H]	390
acetyl	CC(=O)CC(=O)N(C)C	[CH2]N(C)C(=O)CC(C)=O + [H]	390
4-pyridyl	CN(C)C(=O)Cc1ccncc1	[CH2]N(C)C(=O)Cc1ccncc1 + [H]	391
nitro	CN(C)C(=O)C[N+](=O)[O-]	[CH2]N(C)C(=O)C[N+](=O)[O-] + [H]	392
cyanomethyl	CN(C)C(=O)CCC#N	[CH2]N(C)C(=O)CCC#N + [H]	392

substituent	molecule	product	bond dissociation enthalpy (kJ/mol)
acetyl	COc1cccc2cc(C(C)=O)[nH]c12	COc1cccc2[c]c(C(C)=O)[nH]c12 + [H]	501
cyclopropyl	COc1cccc2cc(C3CC3)[nH]c12	COc1cccc2[c]c(C3CC3)[nH]c12 + [H]	501
ethyl	CCc1cc2cccc(OC)c2[nH]1	CCc1[c]c2cccc(OC)c2[nH]1 + [H]	501
aminomethyl	COc1cccc2cc(CN)[nH]c12	COc1cccc2[c]c(CN)[nH]c12 + [H]	501
benzyl	COc1cccc2cc(Cc3ccccc3)[nH]c12	COc1cccc2[c]c(Cc3ccccc3)[nH]c12 + [H]	501
methyl	COc1cccc2cc(C)[nH]c12	COc1cccc2[c]c(C)[nH]c12 + [H]	501
H	COc1cccc2cc[nH]c12	COc1cccc2[c]c[nH]c12 + [H]	502
vinyl	C=Cc1cc2cccc(OC)c2[nH]1	C=Cc1[c]c2cccc(OC)c2[nH]1 + [H]	502
formyl	COc1cccc2cc(C=O)[nH]c12	COc1cccc2[c]c(C=O)[nH]c12 + [H]	503
acetamido	COc1cccc2cc(NC(C)=O)[nH]c12	COc1cccc2[c]c(NC(C)=O)[nH]c12 + [H]	504
ethynyl	C#Cc1cc2cccc(OC)c2[nH]1	C#Cc1[c]c2cccc(OC)c2[nH]1 + [H]	504
methoxy	COc1cc2cccc(OC)c2[nH]1	COc1[c]c2cccc(OC)c2[nH]1 + [H]	504
hydroxy	COc1cccc2cc(O)[nH]c12	COc1cccc2[c]c(O)[nH]c12 + [H]	505
carboxy	COc1cccc2cc(C(=O)O)[nH]c12	COc1cccc2[c]c(C(=O)O)[nH]c12 + [H]	505
cyano	COc1cccc2cc(C#N)[nH]c12	COc1cccc2[c]c(C#N)[nH]c12 + [H]	506
bromo	COc1cccc2cc(Br)[nH]c12	COc1cccc2[c]c(Br)[nH]c12 + [H]	506
methylsulfonyl	COc1cccc2cc(S(C)(=O)=O)[nH]c12	COc1cccc2[c]c(S(C)(=O)=O)[nH]c12 + [H]	507
chloro	COc1cccc2cc(Cl)[nH]c12	COc1cccc2[c]c(Cl)[nH]c12 + [H]	507
fluoro	COc1cccc2cc(F)[nH]c12	COc1cccc2[c]c(F)[nH]c12 + [H]	509
nitro	COc1cccc2cc([N+](=O)[O-])[nH]c12	COc1cccc2[c]c([N+](=O)[O-])[nH]c12 + [H]	510

## Deprotonation enthalpy

substituent	molecule	product	deprotonation enthalpy (kJ/mol)
4-pyridyl	O=C(Cc1ccncc1)Cc1ccco1	O=C([CH-]c1ccncc1)Cc1ccco1	1415
trifluoromethyl	O=C(Cc1ccco1)CC(F)(F)F	O=C([CH-]C(F)(F)F)Cc1ccco1	1441
dimethylphosphino	CP(C)CC(=O)Cc1ccco1	CP(C)[CH-]C(=O)Cc1ccco1	1467
phenoxy	O=C(COc1ccccc1)Cc1ccco1	O=C([CH-]Oc1ccccc1)Cc1ccco1	1474
hydroxymethyl	O=C(CCO)Cc1ccco1	O=C([CH-]CO)Cc1ccco1	1484
methyl	CCC(=O)Cc1ccco1	C[CH-]C(=O)Cc1ccco1	1515
H	2-(2-oxopropyl)furan (CC(=O)Cc1ccco1)	[CH2-]C(=O)Cc1ccco1	1518